## Calculated bond strengths (isolated molecules, 298.15 K, some bonds left out, ±1.9 kJ/mol)

### CP(C)(=O)C=CC(=O)O

bond	radicals formed	bond dissociation enthalpy (kJ/mol)
C-P	methyl radical ([CH3]) + C[P](=O)C=CC(=O)O	355
C-P	C[P](C)=O + [CH]=CC(=O)O	402
C-C	[CH]=CP(C)(C)=O + O=[C]O	430
C-O	CP(C)(=O)C=C[C]=O + hydroxyl radical ([OH])	438
C-H	[CH2]P(C)(=O)C=CC(=O)O + hydrogen atom ([H])	431
C-H	CP(C)(=O)[C]=CC(=O)O + hydrogen atom ([H])	435
C-H	CP(C)(=O)C=[C]C(=O)O + hydrogen atom ([H])	452
O-H	CP(C)(=O)C=CC([O])=O + hydrogen atom ([H])	461

### CP(C)(=O)C=CCO

bond	radicals formed	bond dissociation enthalpy (kJ/mol)
C-P	methyl radical ([CH3]) + C[P](=O)C=CCO	363
C-P	C[P](C)=O + [CH]=CCO	415
C-C	[CH]=CP(C)(C)=O + [CH2]O	418
C-O	[CH2]C=CP(C)(C)=O + hydroxyl radical ([OH])	342
C-H	CP(C)(=O)[C]=CCO + hydrogen atom ([H])	440
C-H	CP(C)(=O)C=[C]CO + hydrogen atom ([H])	439
C-H	CP(C)(=O)C=C[CH]O + hydrogen atom ([H])	303
O-H	CP(C)(=O)C=CC[O] + hydrogen atom ([H])	450

### CP(C)C=CC=O

bond	radicals formed	bond dissociation enthalpy (kJ/mol)
C-P	methyl radical ([CH3]) + C[P]C=CC=O	297
C-P	C[P]C + [CH]=CC=O	360
C-C	[CH]=CP(C)C + formyl radical ([CH]=O)	403
C-H	[CH2]P(C)C=CC=O + hydrogen atom ([H])	411
C-H	CP(C)[C]=CC=O + hydrogen atom ([H])	429
C-H	CP(C)C=[C]C=O + hydrogen atom ([H])	446
C-H	CP(C)C=C[C]=O + hydrogen atom ([H])	379